# Computed reaction enthalpies from bond strengths (gas phase, 298.15 K, bond dissociation enthalpies in kJ/mol, machine-learned potential, ±2 kJ/mol)

ClC1C=CC1 + chloromethane, CCl → methane, C + ClC1C=CC1Cl; broken H-C in ClC1C=CC1 382, C-Cl in chloromethane, CCl 350; formed H-C in methane, C 438, C-Cl in ClC1C=CC1Cl 319; ΔH 732 - 757 = -25 kJ/mol

CCCC=COC + hydrogen chloride, Cl → chloroethane, CCCl + CC=COC; broken C-C in CCCC=COC 307, Cl-H in hydrogen chloride, Cl 431; formed C-Cl in chloroethane, CCCl 354, C-H in CC=COC 362; ΔH 738 - 716 = 22 kJ/mol

C=CCNS(=O)(=O)c1ccccc1 + chloromethane, CCl → CNS(=O)(=O)c1ccccc1 + C=CCCl; broken N-C in C=CCNS(=O)(=O)c1ccccc1 313, C-Cl in chloromethane, CCl 350; formed N-C in CNS(=O)(=O)c1ccccc1 370, C-Cl in C=CCCl 290; ΔH 663 - 660 = 3 kJ/mol

C=CCCCN(C)C + bromine, BrBr → CN(C)CBr + C=CCCBr; broken C-C in C=CCCCN(C)C 341, Br-Br in bromine, BrBr 192; formed C-Br in CN(C)CBr 290, C-Br in C=CCCBr 298; ΔH 533 - 588 = -55 kJ/mol